Computed electron affinities of radicals (gas phase, 298.15 K, ±0.6 kcal/mol)

radical: anion, electron affinity (kcal/mol)
- [CH2]C(=O)CC=Cc1cccc(Br)c1: [CH2-]C(=O)CC=Cc1cccc(Br)c1, 52.3
- CC(=O)[CH]C=Cc1cccc(Br)c1: CC(=O)[CH-]C=Cc1cccc(Br)c1, 51.1
- [CH2]C(=O)CC=Cc1cccc(C(=O)O)c1: [CH2-]C(=O)CC=Cc1cccc(C(=O)O)c1, 50.9
- CC(=O)[CH]C=Cc1cccc(C(=O)O)c1: CC(=O)[CH-]C=Cc1cccc(C(=O)O)c1, 50.8
- CC(=O)CC=Cc1cccc(C([O])=O)c1: CC(=O)CC=Cc1cccc(C(=O)[O-])c1, 88.5
- [CH2]C(=O)CC=Cc1cccc(C(C)C)c1: [CH2-]C(=O)CC=Cc1cccc(C(C)C)c1, 51.4
- CC(=O)[CH]C=Cc1cccc(C(C)C)c1: CC(=O)[CH-]C=Cc1cccc(C(C)C)c1, 45.9
- [CH2]C(=O)CC=Cc1cccc(C(F)(F)F)c1: [CH2-]C(=O)CC=Cc1cccc(C(F)(F)F)c1, 54.0
- CC(=O)[CH]C=Cc1cccc(C(F)(F)F)c1: CC(=O)[CH-]C=Cc1cccc(C(F)(F)F)c1, 52.6
- [CH2]C(=O)CC=Cc1cccc(C=O)c1: [CH2-]C(=O)CC=Cc1cccc(C=O)c1, 54.8
- CC(=O)[CH]C=Cc1cccc(C=O)c1: CC(=O)[CH-]C=Cc1cccc(C=O)c1, 52.6
- [CH2]C(=O)CC=Cc1cccc(Cl)c1: [CH2-]C(=O)CC=Cc1cccc(Cl)c1, 52.0
- CC(=O)[CH]C=Cc1cccc(Cl)c1: CC(=O)[CH-]C=Cc1cccc(Cl)c1, 50.7
- [CH2]C(=O)CC=Cc1cccc(N(C)C)c1: [CH2-]C(=O)CC=Cc1cccc(N(C)C)c1, 51.6
- CC(=O)[CH]C=Cc1cccc(N(C)C)c1: CC(=O)[CH-]C=Cc1cccc(N(C)C)c1, 44.4
- [CH2]C(=O)NCC=Cc1cccc(Br)c1: [CH2-]C(=O)NCC=Cc1cccc(Br)c1, 42.1
- CC(=O)[N]CC=Cc1cccc(Br)c1: CC(=O)[N-]CC=Cc1cccc(Br)c1, 69.8
- [CH2]C(=O)NCC=Cc1cccc(C#N)c1: [CH2-]C(=O)NCC=Cc1cccc(C#N)c1, 45.3
- CC(=O)[N]CC=Cc1cccc(C#N)c1: CC(=O)[N-]CC=Cc1cccc(C#N)c1, 72.9
- CC(=O)[N]CC=Cc1cccc(C(=O)O)c1: CC(=O)[N-]CC=Cc1cccc(C(=O)O)c1, 84.1
- CC(=O)NCC=Cc1cccc(C([O])=O)c1: CC(=O)NCC=Cc1cccc(C(=O)[O-])c1, 87.1